Computed proton affinity by substituent (isolated molecules, 298.15 K, machine-learned potential, ±0.5 kcal/mol):

substituent      molecule                 product                       proton affinity (kcal/mol)
methylsulfonyl   CCCOC(=O)C(O)S(C)(=O)=O  CCCOC(=O)C([OH2+])S(C)(=O)=O  188.1
methylthio       CCCOC(=O)C(O)SC          CCCOC(=O)C([OH2+])SC          194.3
hydroxymethyl    CCCOC(=O)C(O)CO          CCCOC(=O)C([OH2+])CO          196.9
acetyl           CCCOC(=O)C(O)C(C)=O      CCCOC(=O)C([OH2+])C(C)=O      198.7
methoxycarbonyl  CCCOC(=O)C(O)C(=O)OC     CCCOC(=O)C([OH2+])C(=O)OC     198.8